# Bond lengths and angles of C=C[C@H](C)c1scnc1CN(C(N)=O)c1ccc(O)c(CC)c1, computed (isolated molecules, atoms numbered as in the SMILES, hydrogens last)

bond: length (Å)
- C1=C2: 1.332
- C2-C3: 1.506
- C3-C4: 1.527
- C3-C5: 1.506
- C5:S6: 1.723
- S6:C7: 1.717
- C7:N8: 1.300
- N8:C9: 1.378
- C9-C10: 1.502
- C10-N11: 1.461
- N11-C12: 1.372
- C12-N13: 1.376
- C12=O14: 1.222
- N11-C15: 1.426
- C15:C16: 1.392
- C16:C17: 1.388
- C17:C18: 1.391
- C18-O19: 1.364
- C18:C20: 1.399
- C20-C21: 1.504
- C21-C22: 1.530
- C20:C23: 1.391
- C9:C5: 1.370
- C23:C15: 1.391

angle: value (degrees)
- C1-C2-C3: 125.9
- C2-C3-C4: 113.7
- C2-C3-C5: 110.0
- C4-C3-C5: 111.1
- C3-C5-S6: 121.8
- C3-C5-C9: 129.2
- S6-C5-C9: 109.0
- C5-S6-C7: 89.7
- S6-C7-N8: 115.3
- C7-N8-C9: 110.3
- N8-C9-C10: 118.5
- N8-C9-C5: 115.7
- C10-C9-C5: 125.7
- C9-C10-N11: 112.5